## Reaction thermochemistry, calculated (gas phase, 298.15 K, ±0.03 eV)

reaction,type,heat of reaction (eV),Gibbs energy of reaction (eV)
C=C=Cc1ccc(C#N)cc1 + CC -> CC=C=Cc1ccc(C#N)cc1 + C,reverse of the exchange of groups with methane,-0.200,-0.177
O=C(CO)NCOCCl + Cl -> COCNC(=O)CO + ClCl,reverse of the chlorination of a saturated carbon,1.342,1.310
O=[N+]([O-])c1n[nH]cc1CO + O -> OCc1cn[nH]c1 + O[N+](=O)[O-],reverse of the nitration of the aromatic ring with nitric acid,1.232,1.131
CCC(=O)N=[N+]=[N-] + CCCC(=O)OC -> COC(=O)CCCCC(=O)N=[N+]=[N-] + C,reverse of the exchange of groups with methane,-0.134,-0.001
C=C(C)C1NC1c1ccc([N+](=O)[O-])cc1Cl + Cl -> C=C(C)C1NC1c1ccc([N+](=O)[O-])cc1 + ClCl,reverse of the chlorination of the aromatic ring,1.264,1.214
CC + CCC(C)O[N+](=O)[O-] -> CC(C)C(C)O[N+](=O)[O-] + C,reverse of the exchange of groups with methane,-0.153,-0.104
CN=C(C)CNC(=O)CC(C)C + O -> CC(=O)CNC(=O)CC(C)C + CN,reverse of the imine formation with methylamine,0.066,0.006
CC(=O)NCC(O)(C#N)c1ccc(Cl)cc1 -> CC(=O)NCC(=O)c1ccc(Cl)cc1 + C#N,reverse of the addition of hydrogen cyanide to the carbonyl group,0.450,-0.081
CC(C)(CC(Br)CBr)C(F)(F)F -> C=CCC(C)(C)C(F)(F)F + BrBr,reverse of the addition of bromine to the C=C bond,1.180,0.655
CS(=O)(=O)CCC(Cl)CCC(F)(F)F + Cl -> CS(=O)(=O)CCCCCC(F)(F)F + ClCl,reverse of the chlorination of a saturated carbon,1.398,1.339
CP(C)CCCC(F)(F)F -> CP(C)C1CC1C(F)(F)F + [H][H],reverse of the opening of the three-membered ring with hydrogen,1.468,1.130
COC(O)(CCCl)C(O)S -> O=C(CCCl)C(O)S + CO,reverse of the addition of methanol to the carbonyl group,0.391,-0.218